Reaction enthalpies from bond strengths, computed (gas phase, 298.15 K, bond dissociation enthalpies in kcal/mol, ±0.5 kcal/mol)

COC(C)OS(C)(=O)=O + CCl (chloromethane) -> COC (dimethyl ether) + CC(Cl)OS(C)(=O)=O; broken O-C in COC(C)OS(C)(=O)=O 91.9, C-Cl in CCl (chloromethane) 83.6; formed O-C in COC (dimethyl ether) 83.5, C-Cl in CC(Cl)OS(C)(=O)=O 84.2; ΔH 175.5 - 167.7 = 7.8 kcal/mol

CS(=O)(=O)OCCCN + ClCl (chlorine) -> NCCl + CS(=O)(=O)OCCCl; broken C-C in CS(=O)(=O)OCCCN 85.0, Cl-Cl in ClCl (chlorine) 57.8; formed C-Cl in NCCl 81.9, C-Cl in CS(=O)(=O)OCCCl 84.2; ΔH 142.8 - 166.1 = -23.3 kcal/mol

CS(=O)(=O)OCCS + CCl (chloromethane) -> CCOS(C)(=O)=O + SCCl; broken C-C in CS(=O)(=O)OCCS 84.8, C-Cl in CCl (chloromethane) 83.6; formed C-C in CCOS(C)(=O)=O 91.4, C-Cl in SCCl 76.0; ΔH 168.4 - 167.4 = 1.0 kcal/mol

C=CCCCO[N+](=O)[O-] + BrBr (bromine) -> C=CBr + O=[N+]([O-])OCCCBr; broken C-C in C=CCCCO[N+](=O)[O-] 101.1, Br-Br in BrBr (bromine) 46.0; formed C-Br in C=CBr 79.8, C-Br in O=[N+]([O-])OCCCBr 71.3; ΔH 147.1 - 151.1 = -4.0 kcal/mol